Computed forces (±0.009 eV/Å), one bond to hydrogen stretched or pressed. Atoms in the order of the SMILES, hydrogens last

molecule                            bond     relaxed length (Å)  length (Å)  force on H, away from its neighbour (eV/Å)  energy above the relaxed shape (eV)
CP(C)[C@H]1[C@H]2C=C[C@H]21         C1–H10   1.091               0.960       6.361                                       0.364
OCC/C=C/C(F)(F)F                    C2–H12   1.093               1.202       -2.485                                      0.149
C=C[C@H](N/C=C/Cl)[S@](C)=O         C5–H16   1.081               0.952       6.658                                       0.379
C=CO[C@H](/C=C/CC(=O)O)[Si](C)(C)C  C2–H17   1.082               1.298       -4.197                                      0.559
N#Cc1ccc(C[C@H](Cl)CCl)cc1          C10–H19  1.087               1.412       -4.567                                      1.008
CO/C(=C/OC(C)=O)C1CC1               C4–H15   1.075               1.289       -4.407                                      0.576